Computed positions (Å) and forces (eV/Å, ±0.009), distorted molecules. Atoms in the order of the SMILES, hydrogens last

# O=C(/C=C\c1ccc(F)cc1)CC(F)(F)F

Energy above the relaxed shape: 0.166 eV

atom  x (Å)   y (Å)   z (Å)   Fx (eV/Å)  Fy (eV/Å)  Fz (eV/Å)
O1    1.050   1.237   1.281   0.001      0.003      -0.002
C2    -0.020  1.688   0.923   -0.009     -0.028     -0.019
C3    -0.830  1.205   -0.206  -0.002     0.027      0.017
C4    -0.692  0.131   -1.018  -0.034     0.033      0.005
C5    0.238   -0.987  -1.133  -0.093     0.024      -0.065
C6    -0.056  -1.917  -2.144  -2.023     0.368      -1.492
C7    0.726   -3.042  -2.352  -0.066     0.010      -0.043
C8    1.822   -3.233  -1.529  -0.014     0.064      0.026
F9    2.586   -4.317  -1.713  0.008      -0.014     -0.013
C10   2.156   -2.340  -0.526  -0.010     -0.025     -0.028
C11   1.366   -1.218  -0.329  -0.006     -0.005     0.002
C12   -0.599  2.883   1.678   0.029      0.008      0.019
C13   -1.724  2.498   2.604   -0.026     -0.014     0.013
F14   -2.791  2.033   1.940   0.016      0.009      0.007
F15   -2.134  3.554   3.316   0.008      -0.008     -0.003
F16   -1.353  1.551   3.468   -0.005     0.015      -0.014
H17   -1.699  1.818   -0.407  0.014      -0.006     0.001
H18   -1.480  0.067   -1.762  0.023      -0.002     0.007
H19   -1.004  -1.737  -2.839  2.206      -0.431     1.621
H20   0.499   -3.759  -3.125  0.004      -0.018     -0.017
H21   3.025   -2.528  0.087   0.005      -0.002     0.008
H22   1.618   -0.513  0.445   -0.010     -0.005     -0.019
H23   0.193   3.312   2.286   -0.014     -0.004     -0.010
H24   -0.986  3.634   0.991   -0.002     0.000      -0.003

# CC(=O)OCC(=O)C[C@H](O)[N+](=O)[O-]

Energy above the relaxed shape: 0.589 eV

atom  x (Å)   y (Å)   z (Å)   Fx (eV/Å)  Fy (eV/Å)  Fz (eV/Å)
C1    2.779   1.264   -2.724  2.448      1.895      1.558
C2    2.053   0.308   -1.929  -0.982     -2.412     0.880
O3    2.510   -0.549  -1.206  0.103      0.602      -0.069
O4    0.718   0.376   -2.161  -0.767     0.588      0.433
C5    -0.084  -0.421  -1.298  0.405      -1.745     -0.837
C6    -0.039  -0.054  0.142   0.152      0.378      -0.615
O7    0.449   0.984   0.481   0.485      1.036      0.675
C8    -0.612  -1.017  1.119   -1.353     1.808      0.346
C9    -1.345  -0.288  2.267   1.566      -0.180     -1.539
O10   -1.617  -1.222  3.208   -1.899     1.428      3.283
N11   -2.646  0.285   1.735   -0.710     0.393      1.881
O12   -3.476  0.551   2.621   0.601      -0.223     -0.768
O13   -2.786  0.487   0.561   -0.069     0.108      -0.990
H14   3.872   1.020   -2.712  -1.077     0.298      0.097
H15   2.442   1.297   -3.704  -0.769     0.093      -1.790
H16   2.613   2.277   -2.254  0.276      -0.948     -0.583
H17   -1.134  -0.393  -1.604  0.252      0.302      -0.295
H18   0.254   -1.478  -1.395  -0.271     0.508      0.115
H19   -1.270  -1.704  0.665   -0.832     -0.819     -0.574
H20   0.190   -1.555  1.504   1.447      -0.963     0.986
H21   -0.737  0.595   2.574   -0.605     -0.514     0.034
H22   -2.167  -0.728  3.954   1.596      -1.632     -2.227

# N#Cc1ccc(COCCN)cc1

Energy above the relaxed shape: 2.208 eV

atom  x (Å)   y (Å)   z (Å)   Fx (eV/Å)  Fy (eV/Å)  Fz (eV/Å)
N1    -3.078  4.700   -0.450  -2.989     7.406      -0.919
C2    -2.706  3.676   -0.296  4.683      -9.102     0.485
C3    -2.053  2.313   -0.201  -4.901     1.336      3.338
C4    -2.774  1.429   0.712   0.866      0.873      -0.399
C5    -2.263  0.172   0.902   1.883      -0.511     -2.288
C6    -1.092  -0.264  0.098   -3.239     1.979      1.086
C7    -0.642  -1.634  0.197   0.966      0.268      6.494
O8    0.630   -1.866  -0.083  4.604      -0.283     -3.200
C9    1.666   -1.315  0.717   -3.250     1.139      3.712
C10   2.972   -1.483  0.152   1.581      0.443      -2.625
N11   2.923   -0.717  -1.177  3.789      0.691      2.705
C12   -0.520  0.634   -0.770  0.998      -2.633     1.108
C13   -0.956  1.894   -0.823  1.268      4.694      -3.752
H14   -3.636  1.782   1.302   0.510      -0.142     -0.628
H15   -2.784  -0.553  1.476   -0.162     -0.438     0.702
H16   -0.632  -1.958  1.350   -1.221     0.735      -1.520
H17   -1.173  -2.353  -0.261  -2.278     -2.119     -1.934
H18   1.567   -1.878  1.679   0.299      0.376      -0.234
H19   1.468   -0.218  1.011   0.156      -1.396     -0.796
H20   3.168   -2.560  0.028   0.181      0.303      -0.118
H21   3.789   -1.029  0.764   -0.909     -0.364     -0.314
H22   3.914   -0.720  -1.526  -1.521     0.084      0.129
H23   2.381   -1.202  -1.800  -1.499     -1.546     -1.792
H24   0.353   0.308   -1.273  0.639      -0.041     -0.645
H25   -0.508  2.686   -1.555  -0.450     -1.750     1.405